Bond dissociation enthalpies of CC(C)(C)c1nc2ccc(C(F)(F)F)cc2[nH]1 (computed, gas phase, 298.15 K, ±3 kJ/mol)

bond	radicals formed	bond dissociation enthalpy (kJ/mol)
C-C	[CH3] + C[C](C)c1nc2ccc(C(F)(F)F)cc2[nH]1	317
N-H	CC(C)(C)C1=Nc2ccc(C(F)(F)F)cc2[N]1 + [H]	419
C-H	[CH2]C(C)(C)c1nc2ccc(C(F)(F)F)cc2[nH]1 + [H]	427
C-C	C[C](C)C + FC(F)(F)c1ccc2n[c][nH]c2c1	448
C-C	CC(C)(C)c1nc2cc[c]cc2[nH]1 + F[C](F)F	468
C-H	CC(C)(C)c1nc2c[c]c(C(F)(F)F)cc2[nH]1 + [H]	478
C-H	CC(C)(C)c1nc2ccc(C(F)(F)F)[c]c2[nH]1 + [H]	480
C-H	CC(C)(C)c1nc2[c]cc(C(F)(F)F)cc2[nH]1 + [H]	481
C-F	CC(C)(C)c1nc2ccc([C](F)F)cc2[nH]1 + [F]	502